Bond lengths and angles of O=C(Br)C(=O)CCO, computed (isolated molecules, atoms numbered as in the SMILES, hydrogens last)

| bond | length (Å) |
| --- | --- |
| O1=C2 | 1.186 |
| C2-Br3 | 1.923 |
| C2-C4 | 1.549 |
| C4=O5 | 1.203 |
| C4-C6 | 1.501 |
| C6-C7 | 1.518 |
| C7-O8 | 1.412 |

| angle | value (degrees) |
| --- | --- |
| O1-C2-Br3 | 123.1 |
| O1-C2-C4 | 123.1 |
| Br3-C2-C4 | 113.8 |
| C2-C4-O5 | 120.4 |
| C2-C4-C6 | 114.6 |
| O5-C4-C6 | 125.1 |
| C4-C6-C7 | 111.9 |
| C6-C7-O8 | 112.1 |